**Geometry and vibrations, calculated (isolated molecules, Å, at the energy minimum)**

CP(C)C[SiH2][Si](C)(C)C, C6H19PSi2

28
CP(C)C[SiH2][Si](C)(C)C C6H19PSi2
H 0.516 2.462 -3.410
C 1.074 1.536 -3.262
H 2.120 1.706 -3.516
H -1.070 -2.868 3.147
H 1.300 2.357 0.419
C 1.269 -0.935 1.963
C -0.876 0.962 -1.316
H 1.723 -1.835 2.383
H 0.682 0.775 -3.936
Si -1.435 0.629 0.454
H -1.583 -1.228 3.544
H -1.335 -2.829 -0.441
H -2.517 -2.189 2.399
H -2.914 0.508 0.456
H 0.756 3.322 -0.967
H 0.292 -2.258 -0.836
P 0.949 0.937 -1.531
C 1.393 2.491 -0.658
H -1.106 1.807 1.296
H 2.431 2.739 -0.877
C -1.507 -1.956 2.735
Si -0.452 -1.310 1.327
H 1.246 -0.175 2.745
H -1.298 1.906 -1.677
H -1.284 0.159 -1.937
H 1.910 -0.578 1.157
C -0.352 -2.603 -0.026
H 0.067 -3.532 0.366

Frequencies (harmonic, cm-1): 17, 41, 62, 98, 115, 151, 160, 170, 176, 177, 200, 201, 202, 220, 222, 254, 276, 301, 414, 454, 591, 633, 638, 685, 690, 705, 706, 727, 740, 759, 768, 781, 808, 831, 864, 866, 881, 888, 931, 957, 967, 1063, 1108, 1281, 1283, 1291, 1315, 1330, 1413, 1457, 1462, 1462, 1465, 1467, 1469, 1472, 1476, 1479, 1481, 2201, 2202, 3008, 3020, 3021, 3022, 3022, 3024, 3069, 3103, 3104, 3105, 3108, 3110, 3112, 3114, 3115, 3123, 3124
Zero-point energy: 145.5 kcal/mol
Entropy at 298.15 K (vibrations below 60 cm^-1 counted as 60): 531.5 J/(mol K)
Rotational constants (GHz): 1.577, 0.508, 0.497

CP(C)C[SiH2]c1ccc(Cl)cc1, C9H14ClPSi

26
CP(C)C[SiH2]c1ccc(Cl)cc1 C9H14ClPSi
C -1.035 -1.507 0.611
H -0.180 1.085 -2.358
H 1.340 -4.233 -0.443
H 1.690 -1.272 1.255
H -0.721 -1.662 1.645
H 3.077 1.146 0.347
H -1.359 3.394 1.852
C -1.090 2.883 0.939
C -0.423 1.589 -1.431
Cl -3.448 3.771 -0.025
H -1.259 -0.452 0.461
C -1.950 2.914 -0.150
P 0.255 -2.062 -0.573
C 1.738 -1.243 0.162
H 0.711 -3.756 1.148
H 0.778 2.174 1.681
C 0.506 -3.762 0.076
H -0.388 -4.358 -0.112
Si 2.018 0.501 -0.459
H -2.312 2.316 -2.175
H 2.437 0.440 -1.875
C 0.111 2.193 0.828
C -1.628 2.275 -1.340
C 0.467 1.529 -0.352
H 2.612 -1.829 -0.141
H -1.948 -2.075 0.430

Frequencies (harmonic, cm-1): 28, 30, 51, 96, 111, 154, 170, 198, 223, 239, 261, 291, 309, 314, 339, 402, 492, 526, 533, 627, 638, 689, 693, 722, 727, 752, 774, 788, 820, 831, 851, 855, 901, 921, 953, 968, 970, 988, 1036, 1063, 1110, 1112, 1119, 1144, 1207, 1285, 1314, 1329, 1331, 1407, 1412, 1466, 1467, 1475, 1482, 1520, 1598, 1627, 2233, 2247, 3009, 3021, 3022, 3069, 3108, 3110, 3125, 3133, 3168, 3175, 3210, 3211
Zero-point energy: 126.6 kcal/mol
Entropy at 298.15 K (vibrations below 60 cm^-1 counted as 60): 503.0 J/(mol K)
Rotational constants (GHz): 1.176, 0.302, 0.267

CP(C)C[SiH3], C3H11PSi

16
CP(C)C[SiH3] C3H11PSi
H -1.571 0.933 -3.068
H -1.124 1.263 1.428
H -1.776 1.989 -0.930
H 2.217 -1.765 0.232
H -0.758 -0.934 -0.895
H 0.629 -2.162 0.920
C -0.020 -0.145 -1.064
H -1.197 -0.505 1.576
H 0.202 2.329 -2.244
C -0.544 0.368 1.647
H -0.173 0.450 2.668
P 0.881 0.244 0.496
C 1.452 -1.445 0.937
H 1.894 -1.434 1.933
H 0.715 -0.531 -1.776
Si -0.827 1.344 -1.860

Frequencies (harmonic, cm-1): 53, 126, 148, 197, 216, 241, 266, 291, 513, 554, 688, 722, 729, 776, 785, 831, 888, 921, 953, 966, 967, 972, 1070, 1119, 1315, 1330, 1412, 1466, 1468, 1476, 1481, 2247, 2247, 2259, 3012, 3022, 3024, 3074, 3111, 3111, 3126, 3129
Zero-point energy: 80.5 kcal/mol
Entropy at 298.15 K (vibrations below 60 cm^-1 counted as 60): 378.0 J/(mol K)
Rotational constants (GHz): 5.507, 1.646, 1.426

CP(C)[SiH2]Cc1ccc(Cl)cc1, C9H14ClPSi

26
CP(C)[SiH2]Cc1ccc(Cl)cc1 C9H14ClPSi
H -1.377 1.346 2.376
C -2.213 -0.028 -1.860
H 1.486 1.089 1.780
H -1.843 -0.335 2.136
H -2.661 -0.785 -2.487
H 0.683 -0.314 -1.366
H -0.923 3.098 -2.075
H 2.282 0.040 -0.680
C -2.036 -0.242 -0.499
H -2.344 -1.186 -0.068
H 3.424 -1.222 1.304
H 0.814 -0.581 3.378
C -1.805 1.176 -2.416
Si 0.601 -0.082 1.999
C -1.191 0.458 1.769
H 3.275 -2.828 0.574
P 1.103 -1.738 0.579
H -0.607 2.703 0.345
H 2.023 -1.428 -1.643
C -1.062 1.935 -0.268
H 2.712 -2.563 2.223
C -1.459 0.731 0.318
C -1.232 2.165 -1.628
Cl -2.016 1.452 -4.112
C 1.572 -0.753 -0.915
C 2.794 -2.110 1.237

Frequencies (harmonic, cm-1): 33, 42, 61, 91, 107, 134, 179, 194, 204, 220, 252, 262, 332, 366, 385, 414, 457, 493, 528, 616, 641, 666, 674, 695, 719, 724, 780, 825, 833, 838, 851, 865, 890, 924, 947, 961, 974, 979, 1035, 1096, 1120, 1140, 1179, 1198, 1240, 1309, 1315, 1331, 1336, 1438, 1456, 1466, 1473, 1479, 1483, 1529, 1617, 1644, 2196, 2220, 3025, 3028, 3047, 3103, 3109, 3112, 3128, 3129, 3176, 3184, 3211, 3212
Zero-point energy: 127.1 kcal/mol
Entropy at 298.15 K (vibrations below 60 cm^-1 counted as 60): 504.6 J/(mol K)
Rotational constants (GHz): 1.156, 0.329, 0.288

CP(C)[SiH2]Cc1ccc(F)cc1, C9H14FPSi

26
CP(C)[SiH2]Cc1ccc(F)cc1 C9H14FPSi
F 3.711 -2.215 -1.100
H 1.695 -1.993 -2.698
H 1.224 0.821 -0.536
H 2.980 -2.043 1.369
H -3.206 0.812 1.177
P -1.042 1.708 -0.767
C -1.582 -1.352 0.583
H -2.661 3.428 -0.141
H -1.837 -1.930 1.473
C 2.174 -1.951 0.657
H 0.637 -1.693 2.120
H -1.215 3.562 0.880
H 1.227 2.516 -1.025
C -0.178 -1.644 0.134
H -1.025 0.808 2.194
C 0.760 1.790 -0.360
H -2.295 -1.624 -0.197
H 0.940 2.091 0.673
H -0.651 -1.635 -1.959
C 0.859 -1.759 1.063
Si -1.778 0.484 0.957
C 2.442 -2.027 -0.698
C -1.574 3.364 -0.130
C 1.445 -1.923 -1.650
H -1.184 4.134 -0.796
C 0.136 -1.729 -1.223

Frequencies (harmonic, cm-1): 36, 42, 65, 92, 115, 146, 182, 196, 204, 231, 261, 307, 368, 419, 424, 437, 464, 506, 546, 635, 646, 670, 675, 720, 725, 767, 789, 829, 834, 848, 857, 866, 890, 924, 947, 954, 973, 975, 1034, 1093, 1135, 1175, 1186, 1240, 1265, 1315, 1317, 1331, 1334, 1446, 1456, 1467, 1474, 1479, 1484, 1550, 1640, 1658, 2196, 2220, 3025, 3028, 3045, 3100, 3109, 3112, 3126, 3129, 3177, 3184, 3214, 3215
Zero-point energy: 128.0 kcal/mol
Entropy at 298.15 K (vibrations below 60 cm^-1 counted as 60): 494.1 J/(mol K)
Rotational constants (GHz): 1.253, 0.413, 0.360

CP(C)[SiH2]Cc1ccco1, C7H13OPSi

23
CP(C)[SiH2]Cc1ccco1 C7H13OPSi
H 0.758 -1.031 0.995
H -2.484 -2.397 -0.800
H -0.711 2.841 -0.784
H 0.921 1.354 3.383
C 0.771 1.690 0.220
H 2.790 1.380 -0.515
H -1.335 -3.604 -1.396
H -2.033 -2.436 -2.516
H -2.355 0.464 -0.065
H 0.441 2.015 -1.828
C 0.002 -1.716 0.612
C 1.209 1.392 2.349
C 2.386 1.237 1.701
C -0.151 1.913 -0.918
Si -1.349 0.474 -1.154
H -0.925 -1.573 1.169
H 3.338 1.020 2.152
P -0.218 -1.455 -1.205
C -1.666 -2.571 -1.500
H 0.357 -2.734 0.772
C 2.102 1.431 0.309
O 0.209 1.665 1.463
H -2.057 0.643 -2.444

Frequencies (harmonic, cm-1): 36, 60, 77, 100, 125, 179, 190, 204, 216, 252, 310, 341, 456, 500, 602, 609, 642, 674, 689, 720, 734, 743, 790, 812, 832, 857, 875, 890, 900, 925, 946, 951, 974, 1027, 1089, 1132, 1176, 1194, 1260, 1279, 1315, 1330, 1421, 1440, 1469, 1473, 1482, 1484, 1550, 1636, 2211, 2224, 3025, 3028, 3044, 3107, 3109, 3112, 3126, 3129, 3258, 3268, 3292
Zero-point energy: 114.2 kcal/mol
Entropy at 298.15 K (vibrations below 60 cm^-1 counted as 60): 462.8 J/(mol K)
Rotational constants (GHz): 1.725, 0.643, 0.552